Bond lengths and angles, computed (gas phase, atoms numbered as in the SMILES, hydrogens last)

**CC#CCC(=O)OCC(C)(C)C**

| bond | length (Å) |
| --- | --- |
| C1-C2 | 1.460 |
| C2#C3 | 1.205 |
| C3-C4 | 1.462 |
| C4-C5 | 1.516 |
| C5=O6 | 1.202 |
| C5-O7 | 1.339 |
| O7-C8 | 1.438 |
| C8-C9 | 1.524 |
| C9-C10 | 1.526 |
| C9-C11 | 1.526 |
| C9-C12 | 1.527 |

| angle | value (degrees) |
| --- | --- |
| C1-C2-C3 | 179.7 |
| C2-C3-C4 | 178.0 |
| C3-C4-C5 | 111.2 |
| C4-C5-O6 | 124.4 |
| C4-C5-O7 | 110.3 |
| O6-C5-O7 | 125.3 |
| C5-O7-C8 | 117.2 |
| O7-C8-C9 | 111.0 |
| C8-C9-C10 | 109.9 |
| C8-C9-C11 | 106.9 |
| C8-C9-C12 | 110.3 |
| C10-C9-C11 | 110.1 |
| C10-C9-C12 | 109.7 |
| C11-C9-C12 | 109.8 |

**CC#CCC(=O)OCCC#N**

| bond | length (Å) |
| --- | --- |
| C1-C2 | 1.459 |
| C2#C3 | 1.205 |
| C3-C4 | 1.462 |
| C4-C5 | 1.512 |
| C5=O6 | 1.203 |
| C5-O7 | 1.346 |
| O7-C8 | 1.427 |
| C8-C9 | 1.523 |
| C9-C10 | 1.463 |
| C10#N11 | 1.156 |

| angle | value (degrees) |
| --- | --- |
| C1-C2-C3 | 178.5 |
| C2-C3-C4 | 174.2 |
| C3-C4-C5 | 109.2 |
| C4-C5-O6 | 125.5 |
| C4-C5-O7 | 110.7 |
| O6-C5-O7 | 123.8 |
| C5-O7-C8 | 115.4 |
| O7-C8-C9 | 110.9 |
| C8-C9-C10 | 112.2 |
| C9-C10-N11 | 179.6 |

**CC#CCC(=O)OCCCO**

| bond | length (Å) |
| --- | --- |
| C1-C2 | 1.460 |
| C2#C3 | 1.206 |
| C3-C4 | 1.460 |
| C4-C5 | 1.517 |
| C5=O6 | 1.202 |
| C5-O7 | 1.339 |
| O7-C8 | 1.441 |
| C8-C9 | 1.512 |
| C9-C10 | 1.524 |
| C10-O11 | 1.415 |

| angle | value (degrees) |
| --- | --- |
| C1-C2-C3 | 178.6 |
| C2-C3-C4 | 178.0 |
| C3-C4-C5 | 113.8 |
| C4-C5-O6 | 124.3 |
| C4-C5-O7 | 111.6 |
| O6-C5-O7 | 124.1 |
| C5-O7-C8 | 116.0 |
| O7-C8-C9 | 107.2 |
| C8-C9-C10 | 113.4 |
| C9-C10-O11 | 113.6 |

**CC#CCC(=O)OCCO**

| bond | length (Å) |
| --- | --- |
| C1-C2 | 1.460 |
| C2#C3 | 1.205 |
| C3-C4 | 1.461 |
| C4-C5 | 1.515 |
| C5=O6 | 1.201 |
| C5-O7 | 1.339 |
| O7-C8 | 1.438 |
| C8-C9 | 1.507 |
| C9-O10 | 1.413 |

| angle | value (degrees) |
| --- | --- |
| C1-C2-C3 | 179.7 |
| C2-C3-C4 | 179.1 |
| C3-C4-C5 | 113.1 |
| C4-C5-O6 | 124.7 |
| C4-C5-O7 | 111.2 |
| O6-C5-O7 | 124.1 |
| C5-O7-C8 | 115.9 |
| O7-C8-C9 | 105.2 |
| C8-C9-O10 | 111.4 |